**Vibrations, calculated (isolated molecules, harmonic)**

**CO[C@H]1Cc2ccc(C#N)nc2C1, C10H10N2O**

Harmonic vibrations (cm^-1): 47, 91, 106, 140, 163, 219, 258, 297, 348, 370, 415, 440, 446, 484, 555, 604, 622, 714, 746, 758, 802, 849, 863, 900, 944, 950, 979, 1042, 1055, 1111, 1141, 1158, 1176, 1188, 1200, 1239, 1251, 1258, 1272, 1293, 1346, 1354, 1389, 1448, 1465, 1468, 1479, 1483, 1504, 1517, 1619, 1642, 2285, 3004, 3025, 3047, 3052, 3065, 3119, 3126, 3146, 3192, 3217
Zero-point energy: 481 kJ/mol
Entropy at 298.15 K (vibrations below 60 cm^-1 counted as 60): 434.6 J/(mol K)
Rotational constants (GHz): 1.911, 0.459, 0.406

**OCC[C@H]1CC[C@H]1F, C6H11FO**

Harmonic vibrations (cm^-1): 94, 108, 130, 225, 239, 335, 358, 388, 500, 547, 673, 748, 850, 868, 911, 929, 949, 984, 1010, 1026, 1092, 1122, 1130, 1162, 1209, 1214, 1256, 1266, 1274, 1292, 1310, 1342, 1374, 1384, 1413, 1438, 1472, 1485, 1501, 1526, 3013, 3032, 3050, 3069, 3072, 3077, 3088, 3129, 3130, 3145, 3821
Zero-point energy: 435 kJ/mol
Entropy at 298.15 K (vibrations below 60 cm^-1 counted as 60): 371.6 J/(mol K)
Rotational constants (GHz): 3.486, 1.532, 1.235

**OCC[C@H]1CC[C@@H]1F, C6H11FO**

Harmonic vibrations (cm^-1): 76, 139, 145, 218, 277, 330, 393, 477, 484, 506, 614, 775, 809, 868, 921, 932, 954, 989, 1039, 1092, 1099, 1118, 1145, 1155, 1207, 1219, 1244, 1252, 1264, 1292, 1305, 1352, 1394, 1403, 1426, 1428, 1480, 1490, 1511, 1514, 3007, 3025, 3039, 3072, 3075, 3083, 3089, 3102, 3139, 3152, 3816
Zero-point energy: 436 kJ/mol
Entropy at 298.15 K (vibrations below 60 cm^-1 counted as 60): 369.4 J/(mol K)
Rotational constants (GHz): 3.133, 1.581, 1.136

**COCc1ccc(CC(C)=O)[nH]1, C9H13NO2**

Harmonic vibrations (cm^-1): 28, 30, 48, 84, 103, 146, 156, 196, 227, 308, 320, 379, 397, 475, 510, 561, 573, 643, 645, 726, 758, 785, 815, 848, 911, 942, 994, 1000, 1019, 1031, 1049, 1057, 1137, 1155, 1185, 1199, 1223, 1255, 1270, 1296, 1305, 1328, 1390, 1396, 1456, 1467, 1472, 1478, 1483, 1485, 1495, 1500, 1516, 1552, 1634, 1767, 3000, 3014, 3042, 3055, 3061, 3088, 3112, 3122, 3145, 3167, 3240, 3254, 3630
Zero-point energy: 551 kJ/mol
Entropy at 298.15 K (vibrations below 60 cm^-1 counted as 60): 470.6 J/(mol K)
Rotational constants (GHz): 1.414, 0.602, 0.496